## Isomers (calculated, gas phase, 298.15 K, ±1.2 kJ/mol)

### C15H21N5O3S

isomer	enthalpy above the lowest of these (kJ/mol)
NCN[C@]1(C(=O)CNC(=O)Nc2ccccc2)CSC[C@H]1C(N)=O	9
NCN[C@]1(C(=O)CNC(=O)Nc2ccccc2)CSC[C@@H]1C(N)=O	0

### C11H19NO2

isomer	enthalpy above the lowest of these (kJ/mol)
COC(=O)[C@H]1CNC[C@H]2CCCC[C@H]21	11
COC(=O)[C@H]1CNC[C@@H]2CCCC[C@@H]21	11
COC(=O)[C@H]1CNC[C@@H]2CCCC[C@H]21	2
COC(=O)[C@H]1CNC[C@H]2CCCC[C@@H]21	0